**Electron affinities of radicals, computed (isolated molecules, 298.15 K, ±0.5 kcal/mol)**

radical: anion | electron affinity (kcal/mol)
[O]CCC1CC(C(F)F)C1: [O-]CCC1CC(C(F)F)C1 | 48.1
[O]c1cnccc1Br: [O-]c1cnccc1Br | 66.9
[CH2]C(=O)C1CCN(CO)C(=O)C1: [CH2-]C(=O)C1CCN(CO)C(=O)C1 | 54.0
CC(=O)[C]1CCN(CO)C(=O)C1: CC(=O)[C-]1CCN(CO)C(=O)C1 | 46.3
CC(=O)C1CCN(C[O])C(=O)C1: CC(=O)C1CCN(C[O-])C(=O)C1 | 60.1
CC(=O)C1[CH]C(=O)N(CO)CC1: CC(=O)C1[CH-]C(=O)N(CO)CC1 | 47.2
COC(=O)[CH]C(O)CC(=O)O: COC(=O)[CH-]C(O)CC(=O)O | 60.5
COC(=O)CC(O)[CH]C(=O)O: COC(=O)CC(O)[CH-]C(=O)O | 52.4
COC(=O)CC(O)CC([O])=O: COC(=O)CC(O)CC(=O)[O-] | 91.3
N#C[C](CO)CCC(=O)O: N#C[C-](CO)CCC(=O)O | 42.0
N#CC(CO)C[CH]C(=O)O: N#CC(CO)C[CH-]C(=O)O | 60.7
N#CC(CO)CCC([O])=O: N#CC(CO)CCC(=O)[O-] | 98.2
[CH2]S(=O)(=O)CSCBr: [CH2-]S(=O)(=O)CSCBr | 61.4
CS(=O)(=O)[CH]SCBr: CS(=O)(=O)[CH-]SCBr | 61.3
[C]#CC1CN(C(F)(F)F)CCO1: [C-]#CC1CN(C(F)(F)F)CCO1 | 78.0
CC(C)(C)CC([NH])CC(F)(F)F: CC(C)(C)CC([NH-])CC(F)(F)F | 32.5
[O]B(O)C1CCC(C(F)(F)F)C1: [O-]B(O)C1CCC(C(F)(F)F)C1 | 76.3
[O]Cc1cc(C=O)no1: O=Cc1cc(C[O-])on1 | 62.9